## Tautomers, calculated (gas phase, 298.15 K, from a machine-learned potential, ±0.2 kcal/mol)

tautomer A: tautomer B, ΔH (A to B) (kcal/mol), ΔG (A to B) (kcal/mol)
- NC(=S)CBr: N=C(S)CBr, 10.1, 9.8
- NC(=S)CBr: NC(S)=CBr, 13.1, 13.0
- CN1CC(N(C)C)CC1=O: CN1CC(N(C)C)C=C1O, 27.7, 28.1